**Computed isomers (isolated molecules, 298.15 K)**

C15H14N4 (±1.2 kJ/mol):

{"isomer": "C#Cc1cc(/C=N/[C@H](N)c2cccc(C)c2)cnn1", "enthalpy_above_the_lowest_of_these_kj_per_mol": 0}
{"isomer": "C#Cc1cc(/C=N\\[C@H](N)c2cccc(C)c2)cnn1", "enthalpy_above_the_lowest_of_these_kj_per_mol": 20}

C4H4FNO4 (±1.9 kJ/mol):

{"isomer": "O=C1O[C@H](F)C[C@H]1[N+](=O)[O-]", "enthalpy_above_the_lowest_of_these_kj_per_mol": 0}
{"isomer": "O=C1O[C@H]([N+](=O)[O-])C[C@H]1F", "enthalpy_above_the_lowest_of_these_kj_per_mol": 26}
{"isomer": "O=C(CF)CC(=O)[N+](=O)[O-]", "enthalpy_above_the_lowest_of_these_kj_per_mol": 83}
{"isomer": "O=C(/C=C(\\O)[N+](=O)[O-])CF", "enthalpy_above_the_lowest_of_these_kj_per_mol": 90}

C5H10FNO2 (±0.8 kJ/mol):

{"isomer": "OCC/C(CCF)=N/O", "enthalpy_above_the_lowest_of_these_kj_per_mol": 0}
{"isomer": "OCC/C(CCF)=N\\O", "enthalpy_above_the_lowest_of_these_kj_per_mol": 8}

C13H19N5O5 (±1.4 kJ/mol):

{"isomer": "COC(=O)[C@H]1N[C@](/C=N/O)(NC(C)=O)C[C@H]1[C@H](O)n1cccn1", "enthalpy_above_the_lowest_of_these_kj_per_mol": 0}
{"isomer": "COC(=O)[C@H]1N[C@](/C=N/O)(NC(C)=O)C[C@@H]1[C@H](O)n1cccn1", "enthalpy_above_the_lowest_of_these_kj_per_mol": 0}
{"isomer": "COC(=O)[C@H]1N[C@](/C=N/O)(NC(C)=O)C[C@H]1[C@@H](O)n1cccn1", "enthalpy_above_the_lowest_of_these_kj_per_mol": 3}
{"isomer": "COC(=O)[C@H]1N[C@](/C=N\\O)(NC(C)=O)C[C@H]1[C@H](O)n1cccn1", "enthalpy_above_the_lowest_of_these_kj_per_mol": 11}

C8H9FN2O (±0.9 kJ/mol):

{"isomer": "NCc1cc(F)ccc1/C=N/O", "enthalpy_above_the_lowest_of_these_kj_per_mol": 0}
{"isomer": "NCc1cc(F)ccc1/C=N\\O", "enthalpy_above_the_lowest_of_these_kj_per_mol": 11}

C12H22N2O4 (±1.2 kJ/mol):

{"isomer": "CCCCO[C@]12CNC[C@H]1[C@H]([N+](=O)[O-])[C@@H](OC)C2", "enthalpy_above_the_lowest_of_these_kj_per_mol": 0}
{"isomer": "CCCCO[C@]12CNC[C@H]1[C@@H]([N+](=O)[O-])[C@H](OC)C2", "enthalpy_above_the_lowest_of_these_kj_per_mol": 5}
{"isomer": "CCCCO[C@]12CNC[C@H]1[C@H]([N+](=O)[O-])[C@H](OC)C2", "enthalpy_above_the_lowest_of_these_kj_per_mol": 7}
{"isomer": "CCCCO[C@]12CNC[C@H]1[C@@H]([N+](=O)[O-])[C@@H](OC)C2", "enthalpy_above_the_lowest_of_these_kj_per_mol": 13}

C16H26N2O2 (±1.3 kJ/mol):

{"isomer": "OCCc1cc[nH]c1CO[C@H]1CCC[C@@H]2CCCN[C@H]21", "enthalpy_above_the_lowest_of_these_kj_per_mol": 0}
{"isomer": "OCCc1cc[nH]c1CO[C@H]1CCC[C@H]2CCCN[C@@H]21", "enthalpy_above_the_lowest_of_these_kj_per_mol": 13}
{"isomer": "OCCc1cc[nH]c1CO[C@H]1CCC[C@H]2CCCN[C@H]21", "enthalpy_above_the_lowest_of_these_kj_per_mol": 14}
{"isomer": "OCCc1cc[nH]c1CO[C@H]1CCC[C@@H]2CCCN[C@@H]21", "enthalpy_above_the_lowest_of_these_kj_per_mol": 20}

C7H8F4O2 (±2 kJ/mol):

{"isomer": "O=C(O)[C@H]1C[C@@H](C(F)F)[C@H](F)[C@H]1F", "enthalpy_above_the_lowest_of_these_kj_per_mol": 0}
{"isomer": "O=C[C@H]1C[C@@H](F)C[C@@H]1OC(F)(F)F", "enthalpy_above_the_lowest_of_these_kj_per_mol": 46}
{"isomer": "O=C1[C@H](CF)CC[C@H]1OC(F)(F)F", "enthalpy_above_the_lowest_of_these_kj_per_mol": 48}
{"isomer": "COC(=O)[C@@H]1[C@@H](C(F)(F)F)C[C@H]1F", "enthalpy_above_the_lowest_of_these_kj_per_mol": 59}